# Calculated conformers (isolated molecules, atoms numbered as in the SMILES, hydrogens last, ±0.4 kJ/mol)

## O=C([C@@H](Br)C(F)F)n1ccc2cnc([N+](=O)[O-])nc21

conformer: shape | ΔE (kJ/mol)
1: O1-C2-C3-Br4 -97°; C2-C3-C5-F6 -179°; O1-C2-N8-C9 5°; N13-C14-N15-O16 -151° | 0.00
2: O1-C2-C3-Br4 -110°; C2-C3-C5-F6 -71°; O1-C2-N8-C9 13°; N13-C14-N15-O16 -150° | 8.32
3: O1-C2-C3-Br4 -32°; C2-C3-C5-F6 60°; O1-C2-N8-C9 -8°; N13-C14-N15-O16 180° | 10.66
4: O1-C2-C3-Br4 114°; C2-C3-C5-F6 26°; O1-C2-N8-C9 -7°; N13-C14-N15-O16 166° | 11.21
5: O1-C2-C3-Br4 -20°; C2-C3-C5-F6 -57°; O1-C2-N8-C9 -2°; N13-C14-N15-O16 -149° | 15.85

## O=C([C@@H](Br)CO)N(B(O)O)[C@H]1CCO1

1: O1-C2-C3-Br4 -52°; C2-C3-C5-O6 55°; C3-C5-O6-H18 44°; O1-C2-N7-B8 -3°; C2-N7-B8-O9 1°; hydrogen bond O6-H···O14 2.01 Å; hydrogen bond O9-H···O1 1.76 Å | 0.00
2: O1-C2-C3-Br4 -104°; C2-C3-C5-O6 174°; C3-C5-O6-H18 165°; O1-C2-N7-B8 -164°; C2-N7-B8-O9 4°; hydrogen bond O10-H···O14 1.74 Å | 10.95
3: O1-C2-C3-Br4 -117°; C2-C3-C5-O6 65°; C3-C5-O6-H18 -71°; O1-C2-N7-B8 -168°; C2-N7-B8-O9 24°; hydrogen bond O6-H···O1 2.14 Å | 25.00
4: O1-C2-C3-Br4 -117°; C2-C3-C5-O6 -61°; C3-C5-O6-H18 61°; O1-C2-N7-B8 -171°; C2-N7-B8-O9 -154°; hydrogen bond O6-H···O1 2.05 Å | 30.36
5: O1-C2-C3-Br4 -115°; C2-C3-C5-O6 178°; C3-C5-O6-H18 -69°; O1-C2-N7-B8 -171°; C2-N7-B8-O9 -156° | 44.63

## O=C([C@@H](CBr)OC(F)(F)F)N1[C@H](F)O[C@@H]([N+](=O)[O-])[C@H]1F

1: O1-C2-C3-C4 73°; C2-C3-C4-Br5 65°; C2-C3-O6-C7 105°; C3-O6-C7-F8 -55°; O1-C2-N11-C12 -3° | 0.00
2: O1-C2-C3-C4 71°; C2-C3-C4-Br5 64°; C2-C3-O6-C7 108°; C3-O6-C7-F8 -176°; O1-C2-N11-C12 -180° | 2.70
3: O1-C2-C3-C4 -48°; C2-C3-C4-Br5 -65°; C2-C3-O6-C7 84°; C3-O6-C7-F8 59°; O1-C2-N11-C12 -177° | 5.93

## O=C([C@@H](CCO)c1nn[nH]n1)[C@@]12CCCCC[C@@H]1CCCC2

1: O1-C2-C3-C4 -32°; C2-C3-C4-C5 -63°; C3-C4-C5-O6 -56°; C4-C5-O6-H28 -67°; C2-C3-C7-N8 114°; C2 on C12 axial; C13 on C12 equatorial; C17 on C18 axial | 0.00
2: O1-C2-C3-C4 -45°; C2-C3-C4-C5 175°; C3-C4-C5-O6 52°; C4-C5-O6-H28 -84°; C2-C3-C7-N8 145°; C2 on C12 axial; C13 on C12 equatorial; C17 on C18 axial; hydrogen bond O6-H···N8 2.25 Å | 0.48
3: O1-C2-C3-C4 -33°; C2-C3-C4-C5 -64°; C3-C4-C5-O6 -173°; C4-C5-O6-H28 -172°; C2-C3-C7-N8 115°; C2 on C12 axial; C13 on C12 equatorial; C17 on C18 axial | 8.34
4: O1-C2-C3-C4 -15°; C2-C3-C4-C5 -175°; C3-C4-C5-O6 176°; C4-C5-O6-H28 174°; C2-C3-C7-N8 -66°; C2 on C12 axial; C13 on C12 equatorial; C17 on C18 axial | 10.16
5: O1-C2-C3-C4 -33°; C2-C3-C4-C5 -88°; C3-C4-C5-O6 61°; C4-C5-O6-H28 -179°; C2-C3-C7-N8 117°; C2 on C12 axial; C13 on C12 equatorial; C17 on C18 axial | 10.42

## O=C([C@@H](CCO)c1nn[nH]n1)[C@@]12CCCCC[C@H]1CCCC2

1: O1-C2-C3-C4 -27°; C2-C3-C4-C5 -68°; C3-C4-C5-O6 -176°; C4-C5-O6-H28 -65°; C2-C3-C7-N8 122°; C2 on C12 axial; C13 on C12 equatorial; C17 on C18 equatorial | 0.00
2: O1-C2-C3-C4 -74°; C2-C3-C4-C5 178°; C3-C4-C5-O6 -106°; C4-C5-O6-H28 52°; C2-C3-C7-N8 73°; C2 on C12 axial; C13 on C12 equatorial; C17 on C18 equatorial; hydrogen bond O6-H···N11 2.05 Å | 3.25
3: O1-C2-C3-C4 4°; C2-C3-C4-C5 68°; C3-C4-C5-O6 90°; C4-C5-O6-H28 -74°; C2-C3-C7-N8 106°; C2 on C12 axial; C13 on C12 equatorial; C17 on C18 equatorial; hydrogen bond O6-H···N11 2.04 Å | 3.99
4: O1-C2-C3-C4 -28°; C2-C3-C4-C5 -173°; C3-C4-C5-O6 -179°; C4-C5-O6-H28 -59°; C2-C3-C7-N8 -57°; C2 on C12 axial; C13 on C12 equatorial; C17 on C18 equatorial | 5.59
5: O1-C2-C3-C4 -76°; C2-C3-C4-C5 -172°; C3-C4-C5-O6 180°; C4-C5-O6-H28 67°; C2-C3-C7-N8 75°; C2 on C12 axial; C13 on C12 equatorial; C17 on C18 equatorial | 8.90

## O=C([C@@H](CCO)c1nn[nH]n1)[C@]12CCCCC[C@@H]1CCCC2

1: O1-C2-C3-C4 -42°; C2-C3-C4-C5 -174°; C3-C4-C5-O6 63°; C4-C5-O6-H28 -174°; C2-C3-C7-N8 110°; C2 on C12 axial; C13 on C12 equatorial; C17 on C18 equatorial | 0.00
2: O1-C2-C3-C4 -48°; C2-C3-C4-C5 -170°; C3-C4-C5-O6 61°; C4-C5-O6-H28 69°; C2-C3-C7-N8 -84°; C2 on C12 axial; C13 on C12 equatorial; C17 on C18 equatorial | 4.78
3: O1-C2-C3-C4 -18°; C2-C3-C4-C5 -164°; C3-C4-C5-O6 -67°; C4-C5-O6-H28 79°; C2-C3-C7-N8 127°; C2 on C12 axial; C13 on C12 equatorial; C17 on C18 equatorial | 10.29
4: O1-C2-C3-C4 -26°; C2-C3-C4-C5 74°; C3-C4-C5-O6 -84°; C4-C5-O6-H28 45°; C2-C3-C7-N8 129°; C2 on C12 axial; C13 on C12 equatorial; C17 on C18 equatorial; hydrogen bond O6-H···O1 1.85 Å | 11.91
5: O1-C2-C3-C4 -15°; C2-C3-C4-C5 -172°; C3-C4-C5-O6 -178°; C4-C5-O6-H28 -60°; C2-C3-C7-N8 115°; C2 on C12 axial; C13 on C12 equatorial; C17 on C18 equatorial | 13.09